Distorted molecules, calculated positions (Å) and forces (eV/Å, ±0.009). Atoms in the order of the SMILES, hydrogens last

N[C@@H](CO)C(F)(F)F

Energy above the relaxed shape: 1.189 eV

atom	x (Å)	y (Å)	z (Å)	Fx (eV/Å)	Fy (eV/Å)	Fz (eV/Å)
N1	-1.198	-0.443	0.718	-0.340	-2.353	-0.001
C2	-0.149	0.144	0.005	-1.267	9.360	2.176
C3	1.186	-0.102	0.564	1.134	-1.801	0.020
O4	1.250	0.049	1.962	-0.273	0.100	-0.245
C5	-0.264	0.294	-1.452	0.151	-1.104	-1.045
F6	-0.124	-0.958	-1.908	-0.013	-0.733	-1.216
F7	-1.450	0.739	-1.888	0.230	0.023	0.377
F8	0.680	1.040	-2.032	-0.191	-0.031	0.395
H9	-2.119	-0.049	0.586	0.272	0.228	-0.220
H10	-1.209	-1.385	0.348	-0.705	-0.581	0.482
H11	-0.319	1.397	0.339	0.522	-2.874	-0.910
H12	1.352	-1.144	0.268	0.760	-0.323	0.284
H13	1.979	0.504	0.133	-0.271	0.055	-0.133
H14	0.415	-0.292	2.301	-0.008	0.034	0.034

N/C=C/CC(=O)O

Energy above the relaxed shape: 0.247 eV

atom	x (Å)	y (Å)	z (Å)	Fx (eV/Å)	Fy (eV/Å)	Fz (eV/Å)
N1	1.351	2.571	0.209	0.433	-1.676	0.063
C2	0.714	1.383	0.564	-0.716	-2.367	-0.279
C3	0.626	0.233	-0.206	-0.309	1.630	1.683
C4	-0.024	-1.046	0.316	2.380	0.990	-0.343
C5	-1.113	-1.519	-0.542	-0.654	-1.684	1.213
O6	-1.427	-1.130	-1.611	-0.298	0.825	-1.573
O7	-1.769	-2.575	0.043	0.394	0.481	0.056
H8	1.505	2.644	-0.771	0.136	0.167	-0.595
H9	0.883	3.342	0.570	-0.676	1.561	0.533
H10	0.265	1.368	1.589	0.565	0.098	-0.960
H11	0.975	0.264	-1.224	0.126	-0.147	-0.167
H12	-0.344	-0.903	1.321	-0.556	0.120	0.786
H13	0.747	-1.843	0.403	-0.538	0.228	-0.259
H14	-2.449	-2.802	-0.593	-0.287	-0.224	-0.158